## Conformers (computed, isolated molecules, atoms numbered as in the SMILES, hydrogens last, ±0.004 eV)

### C[Si](C)(c1onnc1CN)[C@@H](O)CS[C@@]1(C=O)CCCCO[C@H]1Cl

conformer: shape, energy above the lowest (eV)
- 1: C1-Si2-C4-O5 1°; N7-C8-C9-N10 -159°; C8-C9-N10-H33 55°; C1-Si2-C11-O12 167°; Si2-C11-O12-H36 171°; hydrogen bond N10-H···O12 2.09 Å, 0.000
- 2: C1-Si2-C4-O5 91°; N7-C8-C9-N10 -128°; C8-C9-N10-H33 -177°; C1-Si2-C11-O12 62°; Si2-C11-O12-H36 172°, 0.000
- 3: C1-Si2-C4-O5 166°; N7-C8-C9-N10 -94°; C8-C9-N10-H33 161°; C1-Si2-C11-O12 173°; Si2-C11-O12-H36 61°, 0.030
- 4: C1-Si2-C4-O5 85°; N7-C8-C9-N10 99°; C8-C9-N10-H33 -178°; C1-Si2-C11-O12 175°; Si2-C11-O12-H36 -87°; hydrogen bond O12-H···N10 1.89 Å, 0.071
- 5: C1-Si2-C4-O5 15°; N7-C8-C9-N10 139°; C8-C9-N10-H33 -67°; C1-Si2-C11-O12 -66°; Si2-C11-O12-H36 50°, 0.248

### C[Si](C)(c1onnc1CN)[C@@H](O)CS[C@]1(C=O)CCCCO[C@H]1Cl

- 1: C1-Si2-C4-O5 81°; N7-C8-C9-N10 98°; C8-C9-N10-H33 -176°; C1-Si2-C11-O12 174°; Si2-C11-O12-H36 -90°; hydrogen bond O12-H···N10 1.88 Å, 0.000
- 2: C1-Si2-C4-O5 87°; N7-C8-C9-N10 99°; C8-C9-N10-H33 -64°; C1-Si2-C11-O12 177°; Si2-C11-O12-H36 -87°; hydrogen bond O12-H···N10 1.91 Å, 0.002
- 3: C1-Si2-C4-O5 103°; N7-C8-C9-N10 70°; C8-C9-N10-H33 -58°; C1-Si2-C11-O12 35°; Si2-C11-O12-H36 -62°, 0.005
- 4: C1-Si2-C4-O5 94°; N7-C8-C9-N10 83°; C8-C9-N10-H33 -62°; C1-Si2-C11-O12 168°; Si2-C11-O12-H36 141°; hydrogen bond N10-H···O12 2.22 Å; hydrogen bond O12-H···O17 2.04 Å, 0.048
- 5: C1-Si2-C4-O5 90°; N7-C8-C9-N10 -124°; C8-C9-N10-H33 64°; C1-Si2-C11-O12 59°; Si2-C11-O12-H36 154°; hydrogen bond O12-H···O17 2.25 Å, 0.188

### C[Si@@](CBr)(CC(=O)Nc1cnccc1N)n1ncc(C(=O)O)n1

- 1: C1-Si2-C3-Br4 -180°; C1-Si2-C5-C6 33°; Si2-C5-C6-O7 -95°; C5-C6-N8-C9 -170°; C6-N8-C9-C10 132°; hydrogen bond N8-H···N17 2.11 Å; hydrogen bond N15-H···O7 1.92 Å, 0.000
- 2: C1-Si2-C3-Br4 -171°; C1-Si2-C5-C6 -170°; Si2-C5-C6-O7 103°; C5-C6-N8-C9 -172°; C6-N8-C9-C10 138°; hydrogen bond N8-H···N23 2.05 Å; hydrogen bond N15-H···O7 1.89 Å, 0.009
- 3: C1-Si2-C3-Br4 -177°; C1-Si2-C5-C6 -72°; Si2-C5-C6-O7 80°; C5-C6-N8-C9 175°; C6-N8-C9-C10 135°; hydrogen bond N15-H···O7 1.90 Å, 0.046
- 4: C1-Si2-C3-Br4 179°; C1-Si2-C5-C6 29°; Si2-C5-C6-O7 -87°; C5-C6-N8-C9 -177°; C6-N8-C9-C10 -37°, 0.122
- 5: C1-Si2-C3-Br4 -45°; C1-Si2-C5-C6 25°; Si2-C5-C6-O7 -103°; C5-C6-N8-C9 -178°; C6-N8-C9-C10 -43°; hydrogen bond N8-H···N23 2.21 Å, 0.127

### C[Si@@](CBr)(COC(F)(F)F)[C@@]1(OC(F)(F)F)CO[C@@H](NO)S1

- 1: C1-Si2-C3-Br4 -49°; C1-Si2-C5-O6 58°; Si2-C5-O6-C7 -178°; C5-O6-C7-F8 61°; C1-Si2-C11-O12 178°, 0.000
- 2: C1-Si2-C3-Br4 62°; C1-Si2-C5-O6 -162°; Si2-C5-O6-C7 174°; C5-O6-C7-F8 -59°; C1-Si2-C11-O12 62°, 0.017
- 3: C1-Si2-C3-Br4 -58°; C1-Si2-C5-O6 -67°; Si2-C5-O6-C7 177°; C5-O6-C7-F8 -60°; C1-Si2-C11-O12 -75°, 0.064
- 4: C1-Si2-C3-Br4 56°; C1-Si2-C5-O6 41°; Si2-C5-O6-C7 -180°; C5-O6-C7-F8 -180°; C1-Si2-C11-O12 -62°, 0.103
- 5: C1-Si2-C3-Br4 54°; C1-Si2-C5-O6 30°; Si2-C5-O6-C7 -179°; C5-O6-C7-F8 -60°; C1-Si2-C11-O12 -49°, 0.155

### C[Si@@](CBr)(COC(F)(F)F)[C@@]1(OC(F)(F)F)CO[C@H](NO)S1

- 1: C1-Si2-C3-Br4 173°; C1-Si2-C5-O6 -65°; Si2-C5-O6-C7 178°; C5-O6-C7-F8 -61°; C1-Si2-C11-O12 69°, 0.000
- 2: C1-Si2-C3-Br4 176°; C1-Si2-C5-O6 -66°; Si2-C5-O6-C7 176°; C5-O6-C7-F8 -62°; C1-Si2-C11-O12 63°, 0.030
- 3: C1-Si2-C3-Br4 55°; C1-Si2-C5-O6 -164°; Si2-C5-O6-C7 175°; C5-O6-C7-F8 -60°; C1-Si2-C11-O12 75°, 0.034
- 4: C1-Si2-C3-Br4 -53°; C1-Si2-C5-O6 -70°; Si2-C5-O6-C7 175°; C5-O6-C7-F8 179°; C1-Si2-C11-O12 -68°, 0.039
- 5: C1-Si2-C3-Br4 68°; C1-Si2-C5-O6 -27°; Si2-C5-O6-C7 178°; C5-O6-C7-F8 59°; C1-Si2-C11-O12 -169°, 0.090

### C[Si@@](CBr)(COC(F)(F)F)[C@]1(OC(F)(F)F)CO[C@@H](NO)S1

- 1: C1-Si2-C3-Br4 57°; C1-Si2-C5-O6 41°; Si2-C5-O6-C7 179°; C5-O6-C7-F8 59°; C1-Si2-C11-O12 50°, 0.000
- 2: C1-Si2-C3-Br4 60°; C1-Si2-C5-O6 -159°; Si2-C5-O6-C7 -170°; C5-O6-C7-F8 62°; C1-Si2-C11-O12 65°, 0.042
- 3: C1-Si2-C3-Br4 -175°; C1-Si2-C5-O6 -42°; Si2-C5-O6-C7 -179°; C5-O6-C7-F8 60°; C1-Si2-C11-O12 76°, 0.046
- 4: C1-Si2-C3-Br4 58°; C1-Si2-C5-O6 -167°; Si2-C5-O6-C7 -179°; C5-O6-C7-F8 -178°; C1-Si2-C11-O12 175°, 0.061
- 5: C1-Si2-C3-Br4 -41°; C1-Si2-C5-O6 -168°; Si2-C5-O6-C7 180°; C5-O6-C7-F8 -180°; C1-Si2-C11-O12 -72°, 0.077